Conformers of CS(=O)(=O)CC(=O)c1cccc(C(F)(F)F)c1, calculated (isolated molecules, atoms numbered as in the SMILES, hydrogens last, ±0.1 kcal/mol):

| conformer | shape | ΔE (kcal/mol) |
| --- | --- | --- |
| 1 | C1-S2-C5-C6 65°; S2-C5-C6-O7 -85°; C5-C6-C8-C9 -16°; C11-C12-C13-F14 -149° | 0.00 |
| 2 | C1-S2-C5-C6 -64°; S2-C5-C6-O7 85°; C5-C6-C8-C9 17°; C11-C12-C13-F14 -27° | 0.04 |
| 3 | C1-S2-C5-C6 66°; S2-C5-C6-O7 -85°; C5-C6-C8-C9 -16°; C11-C12-C13-F14 -124° | 0.07 |
| 4 | C1-S2-C5-C6 -64°; S2-C5-C6-O7 86°; C5-C6-C8-C9 -165°; C11-C12-C13-F14 35° | 0.18 |